**Computed bond dissociation enthalpy by substituent (gas phase, 298.15 K, from a machine-learned potential, ±0.02 eV)**

substituent,molecule,product,bond dissociation enthalpy (eV)
formyl,O=CCC(Br)OC(F)(F)F,[CH2]C=O + FC(F)(F)O[CH]Br,3.622
amino,NCC(Br)OC(F)(F)F,[CH2]N + FC(F)(F)O[CH]Br,3.750
nitro,O=[N+]([O-])CC(Br)OC(F)(F)F,[CH2][N+](=O)[O-] + FC(F)(F)O[CH]Br,3.843
trifluoromethoxy,FC(F)(F)OCC(Br)OC(F)(F)F,[CH2]OC(F)(F)F + FC(F)(F)O[CH]Br,3.911
bromo,FC(F)(F)OC(Br)CBr,FC(F)(F)O[CH]Br + [CH2]Br,3.916
methyl,CCC(Br)OC(F)(F)F,[CH2]C + FC(F)(F)O[CH]Br,4.016
H,CC(Br)OC(F)(F)F,[CH3] + FC(F)(F)O[CH]Br,4.038